Acidities (calculated, gas phase, 298.15 K, from a machine-learned potential, ±2 kJ/mol)

CC1CCCC(O)O1:

ion formed,atom,deprotonation enthalpy (kJ/mol)
CC1CCCC([O-])O1,O,1528

Cc1ccc2nc(C)[nH]c2c1:

ion formed,atom,deprotonation enthalpy (kJ/mol)
Cc1ccc2nc(C)[n-]c2c1,N,1435

CSC(C)CC(N)=O:

ion formed,atom,deprotonation enthalpy (kJ/mol)
CSC(C)CC([NH-])=O,N,1490
CSC(C)[CH-]C(N)=O,C,1524

CC(=O)C1CCCCC1C(N)=O:

ion formed,atom,deprotonation enthalpy (kJ/mol)
[CH2-]C(=O)C1CCCCC1C(N)=O,C,1476
CC(=O)[C-]1CCCCC1C(N)=O,C,1477
CC(=O)C1CCCCC1C([NH-])=O,N,1485
CC(=O)C1CCCC[C-]1C(N)=O,C,1530

CCc1ccc(S(C)(=O)=O)s1:

ion formed,atom,deprotonation enthalpy (kJ/mol)
[CH2-]S(=O)(=O)c1ccc(CC)s1,C,1517